# Computed conformers (gas phase, atoms numbered as in the SMILES, hydrogens last, machine-learned potential, ±0.1 kcal/mol)

## N[C@H](C(=O)NC[C@@H]1CO1)C1CCC1

| conformer | shape | relative energy (kcal/mol) |
| --- | --- | --- |
| 1 | H14-N1-C2-C3 86°; N1-C2-C3-O4 -173°; C2-C3-N5-C6 175°; C3-N5-C6-C7 -97°; N5-C6-C7-C8 26° | 0.00 |
| 2 | H14-N1-C2-C3 -160°; N1-C2-C3-O4 -170°; C2-C3-N5-C6 176°; C3-N5-C6-C7 -97°; N5-C6-C7-C8 25° | 0.07 |
| 3 | H14-N1-C2-C3 -156°; N1-C2-C3-O4 -167°; C2-C3-N5-C6 -177°; C3-N5-C6-C7 88°; N5-C6-C7-C8 142° | 0.31 |
| 4 | H14-N1-C2-C3 160°; N1-C2-C3-O4 161°; C2-C3-N5-C6 -179°; C3-N5-C6-C7 -87°; N5-C6-C7-C8 -94° | 1.52 |
| 5 | H14-N1-C2-C3 52°; N1-C2-C3-O4 -39°; C2-C3-N5-C6 -178°; C3-N5-C6-C7 90°; N5-C6-C7-C8 141° | 2.26 |

## c1nnc(CC2C[C@H]3CCCC[C@@H]3C2)o1

| conformer | shape | relative energy (kcal/mol) |
| --- | --- | --- |
| 1 | N3-C4-C5-C6 92°; C4-C5-C6-C7 -64°; C7 on C8 equatorial; C14 on C13 equatorial | 0.00 |
| 2 | N3-C4-C5-C6 112°; C4-C5-C6-C7 177°; C7 on C8 equatorial; C14 on C13 equatorial | 0.02 |
| 3 | N3-C4-C5-C6 -88°; C4-C5-C6-C7 174°; C7 on C8 equatorial; C14 on C13 equatorial | 0.83 |
| 4 | N3-C4-C5-C6 -4°; C4-C5-C6-C7 -63°; C7 on C8 equatorial; C14 on C13 equatorial | 1.02 |

## NC(=O)C/C=C/C(=O)CC=O

| conformer | shape | relative energy (kcal/mol) |
| --- | --- | --- |
| 1 | H12-N1-C2-O3 3°; N1-C2-C4-C5 8°; C2-C4-C5-C6 114°; C5-C6-C7-O8 -177°; C6-C7-C9-C10 77°; hydrogen bond N1-H···O11 2.17 Å | 0.00 |
| 2 | H12-N1-C2-O3 180°; N1-C2-C4-C5 15°; C2-C4-C5-C6 -108°; C5-C6-C7-O8 179°; C6-C7-C9-C10 -72°; hydrogen bond N1-H···O11 2.20 Å | 0.28 |
| 3 | H12-N1-C2-O3 177°; N1-C2-C4-C5 149°; C2-C4-C5-C6 -133°; C5-C6-C7-O8 -179°; C6-C7-C9-C10 -175° | 1.98 |
| 4 | H12-N1-C2-O3 178°; N1-C2-C4-C5 145°; C2-C4-C5-C6 -134°; C5-C6-C7-O8 179°; C6-C7-C9-C10 176° | 2.13 |